**Calculated reaction enthalpies from bond strengths (gas phase, 298.15 K, bond dissociation enthalpies in kJ/mol, machine-learned potential, ±2 kJ/mol)**

Nc1ccc(-c2ccn[nH]2)cc1 + hydrogen peroxide (OO) → Oc1ccn[nH]1 + Nc1ccc(O)cc1; broken C-C in Nc1ccc(-c2ccn[nH]2)cc1 531.1, O-O in hydrogen peroxide (OO) 209.5; formed C-O in Oc1ccn[nH]1 483.8, C-O in Nc1ccc(O)cc1 462.2; ΔH 740.6 - 946.0 = -205.4 kJ/mol

O=C(O)c1cc(-c2ccccc2)[nH]n1 + hydrogen fluoride (F) → Fc1cc(-c2ccccc2)[nH]n1 + formic acid (O=CO); broken C-C in O=C(O)c1cc(-c2ccccc2)[nH]n1 463.8, F-H in hydrogen fluoride (F) 570.3; formed C-F in Fc1cc(-c2ccccc2)[nH]n1 542.2, C-H in formic acid (O=CO) 411.6; ΔH 1034.1 - 953.8 = 80.3 kJ/mol

O=C(O)c1cc(C2CC2)[nH]n1 + chlorine (ClCl) → Clc1cc(C2CC2)[nH]n1 + O=C(O)Cl; broken C-C in O=C(O)c1cc(C2CC2)[nH]n1 463.5, Cl-Cl in chlorine (ClCl) 242.0; formed C-Cl in Clc1cc(C2CC2)[nH]n1 417.3, C-Cl in O=C(O)Cl 352.0; ΔH 705.5 - 769.3 = -63.8 kJ/mol

O=C(O)c1cc(F)n[nH]1 + hydrogen ([H][H]) → Fc1cc[nH]n1 + formic acid (O=CO); broken C-C in O=C(O)c1cc(F)n[nH]1 474.2, H-H in hydrogen ([H][H]) 435.4; formed C-H in Fc1cc[nH]n1 500.3, C-H in formic acid (O=CO) 411.6; ΔH 909.6 - 911.9 = -2.3 kJ/mol